**Reaction enthalpies from bond strengths, computed (gas phase, 298.15 K, bond dissociation enthalpies in kJ/mol, ±2 kJ/mol)**

COc1ccc(C(Br)CCO)cc1 + hydrogen chloride (Cl) -> COc1ccc(C(Br)CCCl)cc1 + water (O)
Broken: C-O in COc1ccc(C(Br)CCO)cc1 396.6, Cl-H in hydrogen chloride (Cl) 431.1
Formed: C-Cl in COc1ccc(C(Br)CCCl)cc1 357.7, O-H in water (O) 496.4
ΔH = 827.7 - 854.1 = -26.4 kJ/mol